Bond dissociation enthalpies (computed, isolated molecules, 298.15 K, from a machine-learned potential, ±0.02 eV)

N#CC1CC(C(F)(F)F)CO1:

bond: radicals formed; bond dissociation enthalpy (eV)
C-H: N#C[C]1CC(C(F)(F)F)CO1 + [H]; 3.747
C-H: N#CC1CC(C(F)(F)F)[CH]O1 + [H]; 4.171
C-C: N#CC1C[CH]CO1 + F[C](F)F; 4.240
C-H: N#CC1C[C](C(F)(F)F)CO1 + [H]; 4.353
C-H: N#CC1[CH]C(C(F)(F)F)CO1 + [H]; 4.390
C-C: [C]#N + FC(F)(F)C1C[CH]OC1; 4.872
C-F: N#CC1CC([C](F)F)CO1 + [F]; 5.531

N#CC1CC(C(N)=O)CO1:

C-C: N#CC1C[CH]CO1 + N[C]=O; 3.680
C-H: N#C[C]1CC(C(N)=O)CO1 + [H]; 3.703
C-H: N#CC1C[C](C(N)=O)CO1 + [H]; 4.024
C-H: N#CC1CC(C(N)=O)[CH]O1 + [H]; 4.098
C-H: N#CC1[CH]C(C(N)=O)CO1 + [H]; 4.308
C-N: N#CC1CC([C]=O)CO1 + [NH2]; 4.325
C-C: [C]#N + NC(=O)C1C[CH]OC1; 4.852
N-H: N#CC1CC(C([NH])=O)CO1 + [H]; 4.887

N#CC1CC(C2CC2)CO1:

C-H: N#C[C]1CC(C2CC2)CO1 + [H]; 3.676
C-H: N#CC1C[C](C2CC2)CO1 + [H]; 4.119
C-H: N#CC1CC(C2CC2)[CH]O1 + [H]; 4.121
C-C: N#CC1C[CH]CO1 + [CH]1CC1; 4.216
C-H: N#CC1[CH]C(C2CC2)CO1 + [H]; 4.334
C-H: N#CC1CC([C]2CC2)CO1 + [H]; 4.626
C-H: N#CC1CC(C2[CH]C2)CO1 + [H]; 4.729
C-C: [C]#N + [CH]1CC(C2CC2)CO1; 4.892

N#CC1CC(CO)CO1:

C-C: N#CC1C[CH]CO1 + [CH2]O; 3.704
C-H: N#C[C]1CC(CO)CO1 + [H]; 3.726
C-O: [CH2]C1COC(C#N)C1 + [OH]; 4.105
C-H: N#CC1CC([CH]O)CO1 + [H]; 4.106
C-H: N#CC1CC(CO)[CH]O1 + [H]; 4.126
C-H: N#CC1C[C](CO)CO1 + [H]; 4.266
C-H: N#CC1[CH]C(CO)CO1 + [H]; 4.338
O-H: N#CC1CC(C[O])CO1 + [H]; 4.591
C-C: [C]#N + OCC1C[CH]OC1; 4.892

N#CC1CC(Cc2ccccc2)CO1:

C-C: N#CC1C[CH]CO1 + [CH2]c1ccccc1; 3.317
C-H: N#C[C]1CC(Cc2ccccc2)CO1 + [H]; 3.694
C-H: N#CC1CC([CH]c2ccccc2)CO1 + [H]; 3.884
C-H: N#CC1CC(Cc2ccccc2)[CH]O1 + [H]; 4.115
C-H: N#CC1C[C](Cc2ccccc2)CO1 + [H]; 4.215
C-H: N#CC1[CH]C(Cc2ccccc2)CO1 + [H]; 4.327
C-C: [CH2]C1COC(C#N)C1 + [c]1ccccc1; 4.484
C-H: N#CC1CC(Cc2[c]cccc2)CO1 + [H]; 4.864
C-H: N#CC1CC(Cc2c[c]ccc2)CO1 + [H]; 4.878
C-C: [C]#N + [CH]1CC(Cc2ccccc2)CO1; 4.894
C-H: N#CC1CC(Cc2cc[c]cc2)CO1 + [H]; 4.896

N#CC1CC(Cl)CO1:

C-Cl: N#CC1C[CH]CO1 + [Cl]; 3.545
C-H: N#C[C]1CC(Cl)CO1 + [H]; 3.703
C-H: N#CC1CC(Cl)[CH]O1 + [H]; 4.002
C-H: N#CC1C[C](Cl)CO1 + [H]; 4.197
C-H: N#CC1[CH]C(Cl)CO1 + [H]; 4.294
C-C: [C]#N + ClC1C[CH]OC1; 4.842

N#CC1CC(N)CO1:

C-H: N#C[C]1CC(N)CO1 + [H]; 3.682
C-N: N#CC1C[CH]CO1 + [NH2]; 3.687
C-H: N#CC1C[C](N)CO1 + [H]; 4.008
C-H: N#CC1CC(N)[CH]O1 + [H]; 4.126
C-H: N#CC1[CH]C(N)CO1 + [H]; 4.388
N-H: N#CC1CC([NH])CO1 + [H]; 4.413
C-C: [C]#N + NC1C[CH]OC1; 4.870

N#CC1CC(O)CO1:

C-H: N#C[C]1CC(O)CO1 + [H]; 3.708
C-O: N#CC1C[CH]CO1 + [OH]; 4.065
C-H: N#CC1CC(O)[CH]O1 + [H]; 4.094
C-H: N#CC1C[C](O)CO1 + [H]; 4.183
C-H: N#CC1[CH]C(O)CO1 + [H]; 4.351
O-H: N#CC1CC([O])CO1 + [H]; 4.629
C-C: [C]#N + OC1C[CH]OC1; 4.837